# Computed reaction thermochemistry (gas phase, 298.15 K, ±4 kJ/mol)

reaction: type, ΔH (kJ/mol), ΔG (kJ/mol)
CC(C)CC(=O)Nc1cccc(C(C)C)c1 + nitric acid (O[N+](=O)[O-]) ⇌ CC(C)CC(=O)Nc1ccc([N+](=O)[O-])c(C(C)C)c1 + water (O): nitration of the aromatic ring with nitric acid, -118, -110
CC(C)CC(=O)Nc1cccc(C(C)C)c1 + methane (C) ⇌ propane (CCC) + Cc1cccc(NC(=O)CC(C)C)c1: exchange of groups with methane, 17, 6
CC(C)CC(=O)Nc1cccc(C(C)C)c1 + chlorine (ClCl) ⇌ CC(C)CC(=O)Nc1cccc(C(C)(C)Cl)c1 + hydrogen chloride (Cl): chlorination of a saturated carbon, -130, -125
CC(C)CC(=O)Nc1cccc(C(C)C)c1 + water (O) ⇌ CC(C)CC(=O)O + CC(C)c1cccc(N)c1: hydrolysis of the C(=O)-N bond, 10, 1
CC(C)CC(=O)Nc1cccc(C(C)C)c1 + chlorine (ClCl) ⇌ CC(C)CC(=O)Nc1cccc(C(C)C)c1Cl + hydrogen chloride (Cl): chlorination of the aromatic ring, -124, -119
CC(C)CC(=O)Nc1cccc(C(C)C)c1 + methane (C) ⇌ CC(C)c1cccc(NC=O)c1 + CCC(C)C: exchange of groups with methane, 40, 29
CC(C)CC(=O)Nc1cccc(C(C)C)c1 + chlorine (ClCl) ⇌ CC(C)CC(=O)Nc1ccc(Cl)c(C(C)C)c1 + hydrogen chloride (Cl): chlorination of the aromatic ring, -122, -118
CC(C)CC(=O)Nc1cccc(C(C)C)c1 + chlorine (ClCl) ⇌ CC(CCl)CC(=O)Nc1cccc(C(C)C)c1 + hydrogen chloride (Cl): chlorination of a saturated carbon, -125, -120